# Conformers (calculated, gas phase, atoms numbered as in the SMILES, hydrogens last, ±0.004 eV)

## C[C@H]([C@H]1CC[C@H](Cl)C1)[C@H]1CCCCCCN1

| conformer | shape | energy above the lowest (eV) |
| --- | --- | --- |
| 1 | C1-C2-C3-C4 58°; C1-C2-C9-C10 -63° | 0.000 |
| 2 | C1-C2-C3-C4 50°; C1-C2-C9-C10 68° | 0.020 |
| 3 | C1-C2-C3-C4 -58°; C1-C2-C9-C10 -80° | 0.026 |
| 4 | C1-C2-C3-C4 -41°; C1-C2-C9-C10 -60° | 0.036 |
| 5 | C1-C2-C3-C4 -67°; C1-C2-C9-C10 177° | 0.043 |

## C[C@H]([C@H]1CC[C@H](Cl)C1)[C@@H]1CCCCCCN1

| conformer | shape | energy above the lowest (eV) |
| --- | --- | --- |
| 1 | C1-C2-C3-C4 -50°; C1-C2-C9-C10 -46° | 0.000 |
| 2 | C1-C2-C3-C4 61°; C1-C2-C9-C10 67° | 0.070 |
| 3 | C1-C2-C3-C4 61°; C1-C2-C9-C10 60° | 0.076 |
| 4 | C1-C2-C3-C4 59°; C1-C2-C9-C10 64° | 0.109 |
| 5 | C1-C2-C3-C4 -63°; C1-C2-C9-C10 -52° | 0.109 |

## C[C@H]([C@@H]1CC[C@H](Cl)C1)[C@H]1CCCCCCN1

| conformer | shape | energy above the lowest (eV) |
| --- | --- | --- |
| 1 | C1-C2-C3-C4 173°; C1-C2-C9-C10 -74° | 0.000 |
| 2 | C1-C2-C3-C4 170°; C1-C2-C9-C10 -64° | 0.069 |
| 3 | C1-C2-C3-C4 -178°; C1-C2-C9-C10 -65° | 0.091 |
| 4 | C1-C2-C3-C4 -180°; C1-C2-C9-C10 71° | 0.105 |
| 5 | C1-C2-C3-C4 66°; C1-C2-C9-C10 -68° | 0.146 |

## C[C@H]([C@@H]1CC[C@@](N)(NN)CC1)C(C)(C)C

| conformer | shape | energy above the lowest (eV) |
| --- | --- | --- |
| 1 | C1-C2-C3-C4 87°; C5-C6-N7-H25 53°; C5-C6-N8-N9 -70°; C6-N8-N9-H28 84°; C1-C2-C12-C13 75°; C2 on C3 equatorial; N7 on C6 axial; N8 on C6 equatorial | 0.000 |
| 2 | C1-C2-C3-C4 62°; C5-C6-N7-H25 66°; C5-C6-N8-N9 176°; C6-N8-N9-H28 -34°; C1-C2-C12-C13 -77°; C2 on C3 equatorial; N7 on C6 axial; N8 on C6 equatorial | 0.043 |
| 3 | C1-C2-C3-C4 63°; C5-C6-N7-H25 55°; C5-C6-N8-N9 55°; C6-N8-N9-H28 149°; C1-C2-C12-C13 -76°; C2 on C3 equatorial; N7 on C6 axial; N8 on C6 equatorial | 0.054 |
| 4 | C1-C2-C3-C4 125°; C5-C6-N7-H25 66°; C5-C6-N8-N9 176°; C6-N8-N9-H28 85°; C1-C2-C12-C13 -174°; C2 on C3 equatorial; N7 on C6 axial; N8 on C6 equatorial | 0.078 |
| 5 | C1-C2-C3-C4 61°; C5-C6-N7-H25 -178°; C5-C6-N8-N9 59°; C6-N8-N9-H28 86°; C1-C2-C12-C13 -76°; C2 on C3 equatorial; N7 on C6 axial; N8 on C6 equatorial | 0.091 |

## C[C@H]([C@H]1CC[C@H]([P@](C)CC(F)F)O1)[N+](=O)[O-]

| conformer | shape | energy above the lowest (eV) |
| --- | --- | --- |
| 1 | C1-C2-C3-C4 65°; C5-C6-P7-C8 -72°; C6-P7-C9-C10 -170°; P7-C9-C10-F11 178°; C1-C2-N14-O15 -108° | 0.000 |
| 2 | C1-C2-C3-C4 -63°; C5-C6-P7-C8 -70°; C6-P7-C9-C10 -85°; P7-C9-C10-F11 65°; C1-C2-N14-O15 21° | 0.021 |
| 3 | C1-C2-C3-C4 66°; C5-C6-P7-C8 -178°; C6-P7-C9-C10 -97°; P7-C9-C10-F11 -178°; C1-C2-N14-O15 -112° | 0.048 |
| 4 | C1-C2-C3-C4 -172°; C5-C6-P7-C8 -72°; C6-P7-C9-C10 -89°; P7-C9-C10-F11 -178°; C1-C2-N14-O15 -142° | 0.064 |
| 5 | C1-C2-C3-C4 -62°; C5-C6-P7-C8 -81°; C6-P7-C9-C10 34°; P7-C9-C10-F11 -80°; C1-C2-N14-O15 -161° | 0.074 |

## C[C@H]([C@H]1CC[C@@H]([P@@](C)CC(F)F)O1)[N+](=O)[O-]

| conformer | shape | energy above the lowest (eV) |
| --- | --- | --- |
| 1 | C1-C2-C3-C4 178°; C5-C6-P7-C8 72°; C6-P7-C9-C10 87°; P7-C9-C10-F11 177°; C1-C2-N14-O15 -160° | 0.000 |
| 2 | C1-C2-C3-C4 76°; C5-C6-P7-C8 63°; C6-P7-C9-C10 53°; P7-C9-C10-F11 52°; C1-C2-N14-O15 -120° | 0.031 |
| 3 | C1-C2-C3-C4 179°; C5-C6-P7-C8 63°; C6-P7-C9-C10 53°; P7-C9-C10-F11 54°; C1-C2-N14-O15 -158° | 0.046 |
| 4 | C1-C2-C3-C4 174°; C5-C6-P7-C8 70°; C6-P7-C9-C10 -174°; P7-C9-C10-F11 -61°; C1-C2-N14-O15 17° | 0.061 |
| 5 | C1-C2-C3-C4 -179°; C5-C6-P7-C8 82°; C6-P7-C9-C10 -34°; P7-C9-C10-F11 -164°; C1-C2-N14-O15 -156° | 0.062 |